Computed effects of one substituent (gas phase, 298.15 K, ±2 kJ/mol)

Bond dissociation enthalpy:

substituent: molecule, product, bond dissociation enthalpy (kJ/mol)
tert-butyl: CC(C)(C)c1cncc(N)c1, CC(C)(C)c1[c]c(N)cnc1 + [H], 466.0
dimethylamino: CN(C)c1cncc(N)c1, CN(C)c1[c]c(N)cnc1 + [H], 467.0
isopropyl: CC(C)c1cncc(N)c1, CC(C)c1[c]c(N)cnc1 + [H], 468.4
vinyl: C=Cc1cncc(N)c1, C=Cc1[c]c(N)cnc1 + [H], 469.9
methylthio: CSc1cncc(N)c1, CSc1[c]c(N)cnc1 + [H], 470.4
aminomethyl: NCc1cncc(N)c1, NCc1[c]c(N)cnc1 + [H], 471.6
benzyl: Nc1cncc(Cc2ccccc2)c1, Nc1[c]c(Cc2ccccc2)cnc1 + [H], 472.4
methoxy: COc1cncc(N)c1, COc1[c]c(N)cnc1 + [H], 473.6
hydroxymethyl: Nc1cncc(CO)c1, Nc1[c]c(CO)cnc1 + [H], 474.2
amino: Nc1cncc(N)c1, Nc1[c]c(N)cnc1 + [H], 474.3
acetamido: CC(=O)Nc1cncc(N)c1, CC(=O)Nc1[c]c(N)cnc1 + [H], 474.6
bromo: Nc1cncc(Br)c1, Nc1[c]c(Br)cnc1 + [H], 477.0
trifluoromethyl: Nc1cncc(C(F)(F)F)c1, Nc1[c]c(C(F)(F)F)cnc1 + [H], 477.8
hydroxy: Nc1cncc(O)c1, Nc1[c]c(O)cnc1 + [H], 478.1
methylsulfonyl: CS(=O)(=O)c1cncc(N)c1, CS(=O)(=O)c1[c]c(N)cnc1 + [H], 478.9
cyano: N#Cc1cncc(N)c1, N#Cc1[c]c(N)cnc1 + [H], 479.1
chloro: Nc1cncc(Cl)c1, Nc1[c]c(Cl)cnc1 + [H], 479.3
formyl: Nc1cncc(C=O)c1, Nc1[c]c(C=O)cnc1 + [H], 481.2
fluoro: Nc1cncc(F)c1, Nc1[c]c(F)cnc1 + [H], 483.1
nitro: Nc1cncc([N+](=O)[O-])c1, Nc1[c]c([N+](=O)[O-])cnc1 + [H], 484.7

substituent: molecule, product, bond dissociation enthalpy (kJ/mol)
dimethylamino: CN(C)c1cnc(Br)nc1, CN(C)c1[c]nc(Br)nc1 + [H], 439.1
carbamoyl: NC(=O)c1cnc(Br)nc1, NC(=O)c1[c]nc(Br)nc1 + [H], 439.5
tert-butyl: CC(C)(C)c1cnc(Br)nc1, CC(C)(C)c1[c]nc(Br)nc1 + [H], 442.5
methoxy: COc1cnc(Br)nc1, COc1[c]nc(Br)nc1 + [H], 443.7
acetamido: CC(=O)Nc1cnc(Br)nc1, CC(=O)Nc1[c]nc(Br)nc1 + [H], 443.8
isopropyl: CC(C)c1cnc(Br)nc1, CC(C)c1[c]nc(Br)nc1 + [H], 444.6
vinyl: C=Cc1cnc(Br)nc1, C=Cc1[c]nc(Br)nc1 + [H], 444.7
hydroxy: Oc1cnc(Br)nc1, Oc1[c]nc(Br)nc1 + [H], 445.2
acetyl: CC(=O)c1cnc(Br)nc1, CC(=O)c1[c]nc(Br)nc1 + [H], 445.4
methylthio: CSc1cnc(Br)nc1, CSc1[c]nc(Br)nc1 + [H], 445.8
ethyl: CCc1cnc(Br)nc1, CCc1[c]nc(Br)nc1 + [H], 447.2
methyl: Cc1cnc(Br)nc1, Cc1[c]nc(Br)nc1 + [H], 447.2
benzyl: Brc1ncc(Cc2ccccc2)cn1, Brc1n[c]c(Cc2ccccc2)cn1 + [H], 448.9
cyclopropyl: Brc1ncc(C2CC2)cn1, Brc1n[c]c(C2CC2)cn1 + [H], 449.2
H: Brc1ncccn1, Brc1n[c]ccn1 + [H], 449.7
trifluoromethyl: FC(F)(F)c1cnc(Br)nc1, FC(F)(F)c1[c]nc(Br)nc1 + [H], 453.1
ethynyl: C#Cc1cnc(Br)nc1, C#Cc1[c]nc(Br)nc1 + [H], 453.8
methylsulfonyl: CS(=O)(=O)c1cnc(Br)nc1, CS(=O)(=O)c1[c]nc(Br)nc1 + [H], 454.7
chloro: Clc1cnc(Br)nc1, Clc1[c]nc(Br)nc1 + [H], 455.0
cyano: N#Cc1cnc(Br)nc1, N#Cc1[c]nc(Br)nc1 + [H], 455.5

Hydrolysis of the C(=O)-N bond with O:

substituent: molecule, product, reaction enthalpy (kJ/mol)
tert-butyl: CN(CC#N)C(=O)CC(C)(C)C, CC(C)(C)CC(=O)O + CNCC#N, 12.3
ethyl: CCCC(=O)N(C)CC#N, CCCC(=O)O + CNCC#N, 13.5
H: CC(=O)N(C)CC#N, CC(=O)O + CNCC#N, 13.7
amino: CN(CC#N)C(=O)CN, CNCC#N + NCC(=O)O, 14.3
vinyl: C=CCC(=O)N(C)CC#N, C=CCC(=O)O + CNCC#N, 15.1
acetoxy: CC(=O)OCC(=O)N(C)CC#N, CC(=O)OCC(=O)O + CNCC#N, 15.3
benzyl: CN(CC#N)C(=O)CCc1ccccc1, CNCC#N + O=C(O)CCc1ccccc1, 15.5
aminomethyl: CN(CC#N)C(=O)CCN, CNCC#N + NCCC(=O)O, 16.0
hydroxymethyl: CN(CC#N)C(=O)CCO, CNCC#N + O=C(O)CCO, 16.5
fluoro: CN(CC#N)C(=O)CF, CNCC#N + O=C(O)CF, 16.7
dimethylamino: CN(C)CC(=O)N(C)CC#N, CN(C)CC(=O)O + CNCC#N, 16.7
formyl: CN(CC#N)C(=O)CC=O, CNCC#N + O=CCC(=O)O, 17.5
nitro: CN(CC#N)C(=O)C[N+](=O)[O-], CNCC#N + O=C(O)C[N+](=O)[O-], 17.8
methoxycarbonyl: COC(=O)CC(=O)N(C)CC#N, CNCC#N + COC(=O)CC(=O)O, 18.2
mercapto: CN(CC#N)C(=O)CS, CNCC#N + O=C(O)CS, 18.9
ethynyl: C#CCC(=O)N(C)CC#N, C#CCC(=O)O + CNCC#N, 19.4
chloro: CN(CC#N)C(=O)CCl, CNCC#N + O=C(O)CCl, 19.5
cyano: CN(CC#N)C(=O)CC#N, CNCC#N + N#CCC(=O)O, 19.6
carboxy: CN(CC#N)C(=O)CC(=O)O, CNCC#N + O=C(O)CC(=O)O, 20.7
phenyl: CN(CC#N)C(=O)Cc1ccccc1, CNCC#N + O=C(O)Cc1ccccc1, 20.8